Electron affinities of radicals, calculated (gas phase, 298.15 K, ±2 kJ/mol)

radical: anion, electron affinity (kJ/mol)
- C=C[N]C(C=C)SC: C=C[N-]C(C=C)SC, 160.1
- COC1C[C](Br)C(=O)O1: COC1C[C-](Br)C(=O)O1, 207.1
- [O]N=Cc1cncnn1: [O-]N=Cc1cncnn1, 244.8